**Calculated isomers (gas phase, 298.15 K, ±0.3 kcal/mol)**

C14H17FN4O3SSi:

isomer	relative enthalpy (kcal/mol)
CCO/C(=C\c1ccc(F)c([Si](C)(C)C)c1[N+](=O)[O-])c1nnsn1	0.0
CCO/C(=C/c1ccc(F)c([Si](C)(C)C)c1[N+](=O)[O-])c1nnsn1	0.9

C10H19N5O2:

isomer	relative enthalpy (kcal/mol)
CC(=O)[C@]1(C(=O)[C@H]2N[C@@H]2NN)CC[C@H](NN)C1	0.2
CC(=O)[C@]1(C(=O)[C@H]2N[C@H]2NN)CC[C@@H](NN)C1	0.4
CC(=O)[C@]1(C(=O)[C@@H]2N[C@H]2NN)CC[C@@H](NN)C1	0.0
CC(=O)[C@]1(C(=O)[C@H]2N[C@H]2NN)CC[C@H](NN)C1	1.8

C7H12N4O2S:

isomer	relative enthalpy (kcal/mol)
CO[C@H]1NCCC[C@H]1Oc1nnns1	0.0
CO[C@H]1NCCC[C@@H]1Oc1nnns1	0.8

C11H12F3N:

isomer	relative enthalpy (kcal/mol)
NCC/C=C\c1ccc(C(F)(F)F)cc1	1.2
NCC/C=C/c1ccc(C(F)(F)F)cc1	0.0